# Calculated conformers (isolated molecules, atoms numbered as in the SMILES, hydrogens last, from a machine-learned potential, ±0.1 kcal/mol)

## C=C[C@]1(C(N)=O)OC[C@]2(N)OCCC[C@H]2S1

conformer	shape	ΔE (kcal/mol)
1	C1-C2-C3-C4 -93°; C2-C3-C4-N5 -103°; C3-C4-N5-H20 -176°; C8-C9-N10-H24 -47°; C2 on C3 axial; C4 on C3 equatorial; N10 on C9 axial; O11 on C9 equatorial; C14 on C15 equatorial; C8 on C9 equatorial; N10 on C9 axial; S16 on C15 equatorial	0.00
2	C1-C2-C3-C4 -96°; C2-C3-C4-N5 -101°; C3-C4-N5-H20 -12°; C8-C9-N10-H24 28°; C2 on C3 axial; C4 on C3 equatorial; N10 on C9 axial; O11 on C9 equatorial; C14 on C15 equatorial; C8 on C9 equatorial; N10 on C9 axial; S16 on C15 equatorial	2.07
3	C1-C2-C3-C4 -106°; C2-C3-C4-N5 52°; C3-C4-N5-H20 -13°; C8-C9-N10-H24 -50°; C2 on C3 axial; C4 on C3 equatorial; N10 on C9 axial; O11 on C9 equatorial; C14 on C15 equatorial; C8 on C9 equatorial; N10 on C9 axial; S16 on C15 equatorial	3.66
4	C1-C2-C3-C4 91°; C2-C3-C4-N5 68°; C3-C4-N5-H20 15°; C8-C9-N10-H24 -50°; C2 on C3 axial; C4 on C3 equatorial; N10 on C9 axial; O11 on C9 equatorial; C14 on C15 equatorial; C8 on C9 equatorial; N10 on C9 axial; S16 on C15 equatorial	4.92

## C=C[C@]1(C(N)=O)OC[C@@]2(N)OCCC[C@H]2S1

conformer	shape	ΔE (kcal/mol)
1	C1-C2-C3-C4 -97°; C2-C3-C4-N5 -111°; C3-C4-N5-H20 -173°; C8-C9-N10-H24 -173°; C2 on C3 axial; C4 on C3 equatorial; N10 on C9 equatorial; O11 on C9 axial; C14 on C15 equatorial; C8 on C9 equatorial; N10 on C9 axial; S16 on C15 axial	0.00
2	C1-C2-C3-C4 137°; C2-C3-C4-N5 -111°; C3-C4-N5-H20 8°; C8-C9-N10-H24 68°	2.14
3	C1-C2-C3-C4 13°; C2-C3-C4-N5 -112°; C3-C4-N5-H20 -172°; C8-C9-N10-H24 67°; C2 on C3 axial; C4 on C3 equatorial; N10 on C9 equatorial; O11 on C9 axial; C14 on C15 equatorial; C8 on C9 equatorial; N10 on C9 axial; S16 on C15 axial	2.52
4	C1-C2-C3-C4 138°; C2-C3-C4-N5 -115°; C3-C4-N5-H20 7°; C8-C9-N10-H24 67°	2.89
5	C1-C2-C3-C4 132°; C2-C3-C4-N5 -111°; C3-C4-N5-H20 173°; C8-C9-N10-H24 -47°	3.39